Conformers (computed, isolated molecules, atoms numbered as in the SMILES, hydrogens last, from a machine-learned potential, ±0.1 kcal/mol)

CP(C)[C@@H]1C(=O)N[C@@H]1c1ccc(F)cc1:

conformer	shape	ΔE (kcal/mol)
1	C1-P2-C4-C5 30°; N7-C8-C9-C10 5°	0.00
2	C1-P2-C4-C5 -78°; N7-C8-C9-C10 153°	0.15
3	C1-P2-C4-C5 157°; N7-C8-C9-C10 -14°	4.21

O/C(=C/c1ccc(C(F)(F)F)cc1)C[SiH3]:

conformer	shape	ΔE (kcal/mol)
1	H16-O1-C2-C3 -4°; C2-C3-C4-C5 138°; C6-C7-C8-F9 -95°; O1-C2-C14-Si15 52°	0.00
2	H16-O1-C2-C3 -5°; C2-C3-C4-C5 -45°; C6-C7-C8-F9 75°; O1-C2-C14-Si15 54°	0.02
3	H16-O1-C2-C3 2°; C2-C3-C4-C5 -94°; C6-C7-C8-F9 -30°; O1-C2-C14-Si15 76°	1.00
4	H16-O1-C2-C3 172°; C2-C3-C4-C5 -47°; C6-C7-C8-F9 56°; O1-C2-C14-Si15 63°	1.64
5	H16-O1-C2-C3 178°; C2-C3-C4-C5 -89°; C6-C7-C8-F9 41°; O1-C2-C14-Si15 75°	2.59

CC(=O)OCOC(=O)COC(C)=O:

conformer	shape	ΔE (kcal/mol)
1	C1-C2-O4-C5 177°; C2-O4-C5-O6 -81°; O4-C5-O6-C7 -86°; C5-O6-C7-O8 1°; O6-C7-C9-O10 6°	0.00
2	C1-C2-O4-C5 178°; C2-O4-C5-O6 -82°; O4-C5-O6-C7 -175°; C5-O6-C7-O8 2°; O6-C7-C9-O10 178°	0.62
3	C1-C2-O4-C5 -179°; C2-O4-C5-O6 74°; O4-C5-O6-C7 160°; C5-O6-C7-O8 -10°; O6-C7-C9-O10 -24°	0.73
4	C1-C2-O4-C5 -179°; C2-O4-C5-O6 82°; O4-C5-O6-C7 -177°; C5-O6-C7-O8 1°; O6-C7-C9-O10 16°	0.80
5	C1-C2-O4-C5 -178°; C2-O4-C5-O6 81°; O4-C5-O6-C7 -176°; C5-O6-C7-O8 -3°; O6-C7-C9-O10 178°	2.21

O=C(O)CC[C@@H](Cl)c1cccs1:

conformer	shape	ΔE (kcal/mol)
1	O1-C2-O3-H13 0°; O1-C2-C4-C5 -1°; C2-C4-C5-C6 -64°; C4-C5-C6-Cl7 -176°; C5-C6-C8-C9 117°	0.00
2	O1-C2-O3-H13 0°; O1-C2-C4-C5 2°; C2-C4-C5-C6 66°; C4-C5-C6-Cl7 60°; C5-C6-C8-C9 123°	0.05
3	O1-C2-O3-H13 0°; O1-C2-C4-C5 -2°; C2-C4-C5-C6 -66°; C4-C5-C6-Cl7 -179°; C5-C6-C8-C9 -62°	0.84
4	O1-C2-O3-H13 0°; O1-C2-C4-C5 -2°; C2-C4-C5-C6 -178°; C4-C5-C6-Cl7 176°; C5-C6-C8-C9 125°	1.13
5	O1-C2-O3-H13 0°; O1-C2-C4-C5 2°; C2-C4-C5-C6 177°; C4-C5-C6-Cl7 61°; C5-C6-C8-C9 125°	1.20

CC(=O)[C@@H]1Cc2ccnc(NN)c21:

conformer	shape	ΔE (kcal/mol)
1	C1-C2-C4-C5 -48°; N9-C10-N11-N12 -12°; C10-N11-N12-H23 87°	0.00
2	C1-C2-C4-C5 20°; N9-C10-N11-N12 155°; C10-N11-N12-H23 -40°; hydrogen bond N12-H···O3 2.28 Å	0.98
3	C1-C2-C4-C5 166°; N9-C10-N11-N12 15°; C10-N11-N12-H23 -92°	1.06
4	C1-C2-C4-C5 70°; N9-C10-N11-N12 15°; C10-N11-N12-H23 -90°	1.07

C=C(C)CC#CCO:

conformer	shape	ΔE (kcal/mol)
1	C1-C2-C4-C5 -2°; C6-C7-O8-H18 -50°	0.00
2	C1-C2-C4-C5 1°; C6-C7-O8-H18 -48°	0.12
3	C1-C2-C4-C5 122°; C6-C7-O8-H18 -50°	0.24
4	C1-C2-C4-C5 -120°; C6-C7-O8-H18 -47°	0.34
5	C1-C2-C4-C5 120°; C6-C7-O8-H18 48°	0.36